Computed enthalpies of isomers of C8H13NO4 (gas phase, 298.15 K, from a machine-learned potential, ±1 kJ/mol):

isomer: ΔH relative to the lowest isomer listed (kJ/mol)
- CC(=O)O[C@@H]1CCC[C@H](C(N)=O)O1: 7
- CC(=O)O[C@@H]1CCC[C@@H](C(N)=O)O1: 0